# Computed conformers (gas phase, atoms numbered as in the SMILES, hydrogens last, ±0.1 kcal/mol)

## OC[C@H](CF)c1ccco1

conformer: shape | energy above the lowest (kcal/mol)
1: H11-O1-C2-C3 57°; O1-C2-C3-C4 57°; C2-C3-C4-F5 62°; C2-C3-C6-C7 -121° | 0.00
2: H11-O1-C2-C3 56°; O1-C2-C3-C4 -75°; C2-C3-C4-F5 55°; C2-C3-C6-C7 -115° | 0.28
3: H11-O1-C2-C3 -86°; O1-C2-C3-C4 57°; C2-C3-C4-F5 56°; C2-C3-C6-C7 29° | 0.63
4: H11-O1-C2-C3 71°; O1-C2-C3-C4 64°; C2-C3-C4-F5 173°; C2-C3-C6-C7 144° | 0.69
5: H11-O1-C2-C3 179°; O1-C2-C3-C4 -61°; C2-C3-C4-F5 175°; C2-C3-C6-C7 -119° | 1.18

## C#C/C=C/[C@H](C=O)c1ccncc1

1: C3-C4-C5-C6 136°; C4-C5-C6-O7 0°; C4-C5-C8-C9 73° | 0.00
2: C3-C4-C5-C6 -126°; C4-C5-C6-O7 -10°; C4-C5-C8-C9 -109° | 0.35
3: C3-C4-C5-C6 127°; C4-C5-C6-O7 95°; C4-C5-C8-C9 -116° | 0.71
4: C3-C4-C5-C6 -113°; C4-C5-C6-O7 118°; C4-C5-C8-C9 50° | 0.80

## C#C/C=C\[C@H](C=O)c1ccncc1

1: C3-C4-C5-C6 -138°; C4-C5-C6-O7 -9°; C4-C5-C8-C9 -103° | 0.00
2: C3-C4-C5-C6 -144°; C4-C5-C6-O7 -7°; C4-C5-C8-C9 72° | 0.02
3: C3-C4-C5-C6 -138°; C4-C5-C6-O7 -11°; C4-C5-C8-C9 -112° | 0.04

## C=C(C)C/C(=N/C)P(C)C

1: C1-C2-C4-C5 -18°; C2-C4-C5-N6 107°; C4-C5-P8-C9 -113° | 0.00
2: C1-C2-C4-C5 -127°; C2-C4-C5-N6 -97°; C4-C5-P8-C9 5° | 0.07
3: C1-C2-C4-C5 -130°; C2-C4-C5-N6 -102°; C4-C5-P8-C9 118° | 0.14
4: C1-C2-C4-C5 24°; C2-C4-C5-N6 -100°; C4-C5-P8-C9 -10° | 0.19

## C=C(C)C/C(=N\C)P(C)C

1: C1-C2-C4-C5 7°; C2-C4-C5-N6 -81°; C4-C5-P8-C9 -60° | 0.00
2: C1-C2-C4-C5 125°; C2-C4-C5-N6 -70°; C4-C5-P8-C9 171° | 0.76
3: C1-C2-C4-C5 -121°; C2-C4-C5-N6 -124°; C4-C5-P8-C9 57° | 0.90
4: C1-C2-C4-C5 -118°; C2-C4-C5-N6 -110°; C4-C5-P8-C9 -88° | 1.59

## O=C(B(O)O)[C@H]1CCC[C@@H](Cl)C1

1: O1-C2-B3-O4 2°; C2-B3-O4-H13 0°; C2-B3-O5-H14 179°; O1-C2-C6-C7 -109°; C2 on C6 equatorial; Cl11 on C10 equatorial; hydrogen bond O4-H···O1 2.25 Å | 0.00
2: O1-C2-B3-O4 169°; C2-B3-O4-H13 -178°; C2-B3-O5-H14 1°; O1-C2-C6-C7 10°; C2 on C6 axial; Cl11 on C10 axial; hydrogen bond O5-H···O1 2.22 Å | 0.41
3: O1-C2-B3-O4 179°; C2-B3-O4-H13 -180°; C2-B3-O5-H14 0°; O1-C2-C6-C7 118°; C2 on C6 equatorial; Cl11 on C10 equatorial; hydrogen bond O5-H···O1 2.20 Å | 0.72
4: O1-C2-B3-O4 156°; C2-B3-O4-H13 -178°; C2-B3-O5-H14 179°; O1-C2-C6-C7 -10°; C2 on C6 equatorial; Cl11 on C10 equatorial | 7.49
5: O1-C2-B3-O4 -156°; C2-B3-O4-H13 178°; C2-B3-O5-H14 -178°; O1-C2-C6-C7 -117° | 13.83